Acidities (computed, gas phase, 298.15 K, machine-learned potential, ±2 kJ/mol):

CC(=O)OC1=CCCC1

ion formed            atom  deprotonation enthalpy (kJ/mol)
[CH2-]C(=O)OC1=CCCC1  C     1528.5

CC(=O)OC1C=CCC1

ion formed            atom  deprotonation enthalpy (kJ/mol)
[CH2-]C(=O)OC1C=CCC1  C     1555.1

CC1=CCCC1C#N

ion formed       atom  deprotonation enthalpy (kJ/mol)
CC1=CCC[C-]1C#N  C     1517.3